## Conformers of CO[C@@H]1N[C@H]1c1ccncc1 (calculated, isolated molecules, atoms numbered as in the SMILES, hydrogens last, from a machine-learned potential, ±0.004 eV)

conformer: shape | energy above the lowest (eV)
- 1: C1-O2-C3-N4 159°; N4-C5-C6-C7 -168° | 0.000
- 2: C1-O2-C3-N4 -76°; N4-C5-C6-C7 124° | 0.080
- 3: C1-O2-C3-N4 155°; N4-C5-C6-C7 128° | 0.157